Calculated conformers (isolated molecules, atoms numbered as in the SMILES, hydrogens last, machine-learned potential, ±0.4 kJ/mol)

C1CC[C@@]23CC[C@@H]2OC[C@@H]3C1

conformer,shape,ΔE (kJ/mol)
1,C5 on C4 axial; C7 on C4 equatorial; C9 on C10 equatorial,0.00
2,differs in other angles,20.55

C1CC[C@@]23CC[C@@H]2OC[C@H]3C1

conformer,shape,ΔE (kJ/mol)
1,C5 on C4 equatorial; C7 on C4 axial; C9 on C10 equatorial,0.00
2,C5 on C4 axial; C7 on C4 equatorial; C9 on C10 axial,13.19
3,differs in other angles,19.98

C1CC[C@@]23CC[C@H]2OC[C@@H]3C1

conformer,shape,ΔE (kJ/mol)
1,C5 on C4 axial; C7 on C4 equatorial; C9 on C10 equatorial,0.00
2,differs in other angles,5.87